**Computed tautomers (isolated molecules, 298.15 K, from a machine-learned potential, ±0.014 eV)**

| tautomer A | tautomer B | ΔH (A to B) (eV) | ΔG (A to B) (eV) |
| --- | --- | --- | --- |
| C=C(O)C=CC#N | CC(=O)C=CC#N | -0.327 | -0.364 |
| NC1C=C(O)N(CO)C1 | NC1CC(=O)N(CO)C1 | -1.138 | -1.164 |
| N=C1CCC(N)=N1 | Nc1ccc(N)[nH]1 | 0.419 | 0.387 |
| N=C1CC=C(N)N1 | Nc1ccc(N)[nH]1 | -0.106 | -0.163 |
| NC1=CCC(N)=N1 | Nc1ccc(N)[nH]1 | 0.077 | 0.022 |
| N=C1CCC(=N)N1 | Nc1ccc(N)[nH]1 | 0.398 | 0.340 |
| CC(=N)NO | CC(N)N=O | 0.597 | 0.592 |
| CC(N)=NO | CC(N)N=O | 1.047 | 1.031 |
| [O-][N+](O)=C1CCCNC1 | O=[N+]([O-])C1CCCNC1 | -0.563 | -0.537 |
| COc1cccc(=N)[nH]1 | COc1cccc(N)n1 | -0.763 | -0.764 |
| C=C(O)OC1CN1OC | CON1CC1OC(C)=O | -1.124 | -1.139 |
| O=C(O)C=C1C=CON1 | O=C(O)Cc1ccon1 | -0.702 | -0.741 |
| OC(O)=Cc1ccon1 | O=C(O)Cc1ccon1 | -0.555 | -0.596 |